## Conformers (computed, gas phase, atoms numbered as in the SMILES, hydrogens last, ±0.1 kcal/mol)

### C/N=C(\CP(C)C)P(C)C

conformer,shape,energy above the lowest (kcal/mol)
1,N2-C3-C4-P5 79°; C3-C4-P5-C6 80°; N2-C3-P8-C9 11°,0.00
2,N2-C3-C4-P5 -123°; C3-C4-P5-C6 65°; N2-C3-P8-C9 -33°,0.45
3,N2-C3-C4-P5 -87°; C3-C4-P5-C6 34°; N2-C3-P8-C9 -16°,0.70
4,N2-C3-C4-P5 95°; C3-C4-P5-C6 79°; N2-C3-P8-C9 24°,0.76

### C=Cc1ccccc1C(N)=O

conformer,shape,energy above the lowest (kcal/mol)
1,C1-C2-C3-C4 40°; C7-C8-C9-N10 -145°; C8-C9-N10-H19 173°,0.00
2,C1-C2-C3-C4 28°; C7-C8-C9-N10 38°; C8-C9-N10-H19 20°,0.42
3,C1-C2-C3-C4 -143°; C7-C8-C9-N10 -127°; C8-C9-N10-H19 -21°,1.65

### CC(C)(C)CC(=O)NCC1CC1

conformer,shape,energy above the lowest (kcal/mol)
1,C1-C2-C5-C6 -177°; C2-C5-C6-O7 -78°; C5-C6-N8-C9 -171°; C6-N8-C9-C10 91°; N8-C9-C10-C11 -78°,0.00
2,C1-C2-C5-C6 179°; C2-C5-C6-O7 79°; C5-C6-N8-C9 170°; C6-N8-C9-C10 -76°; N8-C9-C10-C11 -151°,0.33
3,C1-C2-C5-C6 173°; C2-C5-C6-O7 71°; C5-C6-N8-C9 175°; C6-N8-C9-C10 -136°; N8-C9-C10-C11 -152°,0.68
4,C1-C2-C5-C6 55°; C2-C5-C6-O7 72°; C5-C6-N8-C9 -177°; C6-N8-C9-C10 107°; N8-C9-C10-C11 152°,0.82
5,C1-C2-C5-C6 61°; C2-C5-C6-O7 2°; C5-C6-N8-C9 -172°; C6-N8-C9-C10 85°; N8-C9-C10-C11 151°,1.60